Isomers (computed, isolated molecules, 298.15 K):

**C12H26N2OSi (±1.1 kJ/mol)**

isomer,relative enthalpy (kJ/mol)
C[C@@H]1CCC[C@@H]([Si](C)(C)CO)[C@H]2NCN[C@H]21,11
C[C@@H]1CCC[C@H]([Si](C)(C)CO)[C@@H]2NCN[C@@H]21,9
C[C@@H]1CCC[C@@H]([Si](C)(C)CO)[C@@H]2NCN[C@@H]21,7
C[C@@H]1CCC[C@@H]([Si](C)(C)CO)[C@@H]2NCN[C@H]21,0

**C16H18FN5O (±1.4 kJ/mol)**

isomer,relative enthalpy (kJ/mol)
C[C@@]1(F)CNC[C@@H]1CNC(=O)c1ncnc2ccc3c(c12)NC3,2
C[C@@]1(F)CNC[C@H]1CNC(=O)c1ncnc2ccc3c(c12)NC3,0

**C7H11NO2S (±0.9 kJ/mol)**

isomer,relative enthalpy (kJ/mol)
C=C(CO/C=C/S)NC(C)=O,7
C=C(CO/C=C\S)NC(C)=O,0

**C12H10O2 (±1 kJ/mol)**

isomer,relative enthalpy (kJ/mol)
C#CC/C=C\c1cccc(C(=O)O)c1,9
C#CC/C=C/c1cccc(C(=O)O)c1,0

**C5H8F3NO (±0.8 kJ/mol)**

isomer,relative enthalpy (kJ/mol)
C/N=C(\CO)CC(F)(F)F,13
C/N=C(/CO)CC(F)(F)F,0

**C9H17N3O (±2 kJ/mol)**

isomer,relative enthalpy (kJ/mol)
C[C@@H]1CN[C@@]2(/C=N\O)CCNC[C@@H]12,242
O=C(N[C@@H]1CCCNCN1)C1CC1,128
C1NC[C@@H]2C[C@@H]3OCN[C@@H]3C[C@H]2N1,113
CC(C)(C)CNC(=O)[C@@H](N)CC#N,0